Computed isomers of C10H11F3 (gas phase, 298.15 K, ±0.6 kcal/mol)

| isomer | ΔH relative to the lowest isomer listed (kcal/mol) |
| --- | --- |
| Cc1cccc(CCC(F)(F)F)c1 | 0.0 |
| C[C@@H](Cc1ccccc1)C(F)(F)F | 1.0 |
| CC(C)c1cccc(C(F)(F)F)c1 | 3.5 |
| CCCc1cccc(C(F)(F)F)c1 | 4.4 |
| C=C(C)[C@H]1C=C[C@@H](C(F)(F)F)C=C1 | 36.3 |
| CC#C[C@@H]1CCC=C[C@H]1C(F)(F)F | 49.6 |